## Electron affinities of radicals (computed, gas phase, 298.15 K, ±0.03 eV)

radical: anion | electron affinity (eV)
O=C([N]C1CCCCNCC1)NC#Cc1nnco1: O=C([N-]C1CCCCNCC1)NC#Cc1nnco1 | 3.381
O=C([N]C#Cc1nnco1)NC1CCCCNCC1: O=C([N-]C#Cc1nnco1)NC1CCCCNCC1 | 3.393